Proton affinity by substituent, computed (isolated molecules, 298.15 K, ±0.5 kcal/mol):

substituent,molecule,product,proton affinity (kcal/mol)
fluoromethyl,CC(C)(C)COC(=O)OCCF,CC(C)(C)C[OH+]C(=O)OCCF,182.7
formyl,CC(C)(C)COC(=O)OCC=O,CC(C)(C)C[OH+]C(=O)OCC=O,183.3
phenoxy,CC(C)(C)COC(=O)OCOc1ccccc1,CC(C)(C)C[OH+]C(=O)OCOc1ccccc1,185.0
methylsulfonyl,CC(C)(C)COC(=O)OCS(C)(=O)=O,CC(C)(C)C[OH+]C(=O)OCS(C)(=O)=O,182.1
hydroxymethyl,CC(C)(C)COC(=O)OCCO,CC(C)(C)C[OH+]C(=O)OCCO,192.0

substituent,molecule,product,proton affinity (kcal/mol)
hydroxy,C=CC(O)OC(=O)CCC#N,C=CC(O)OC(=[OH+])CCC#N,197.8
cyclobutyl,C=CC(OC(=O)CCC#N)C1CCC1,C=CC(OC(=[OH+])CCC#N)C1CCC1,201.0
methoxymethyl,C=CC(COC)OC(=O)CCC#N,C=CC(COC)OC(=[OH+])CCC#N,208.8
4-cyanophenyl,C=CC(OC(=O)CCC#N)c1ccc(C#N)cc1,C=CC(OC(=[OH+])CCC#N)c1ccc(C#N)cc1,195.6
ethyl,C=CC(CC)OC(=O)CCC#N,C=CC(CC)OC(=[OH+])CCC#N,199.8